Heats of reaction, computed (gas phase, 298.15 K, machine-learned potential, ±0.5 kcal/mol)

| reaction | type | ΔH (kcal/mol) | ΔG (kcal/mol) |
| --- | --- | --- | --- |
| NC(=O)CC=CBr + bromine (BrBr) ⇌ NC(=O)CC(Br)C(Br)Br | addition of bromine to the C=C bond | -25.2 | -13.9 |
| NC(=O)CC=CBr + hydrogen ([H][H]) ⇌ NC(=O)CCCBr | hydrogenation of the C=C bond | -31.7 | -23.1 |
| NC(=O)CC=CBr + water (O) ⇌ NC(=O)CCC(O)Br | addition of water to the C=C bond | -17.9 | -6.0 |
| NC(=O)CC=CBr + hydrogen bromide (Br) ⇌ NC(=O)CCC(Br)Br | addition of hydrogen bromide to the C=C bond | -15.8 | -5.0 |